Effects of one substituent, calculated (isolated molecules, 298.15 K, ±0.5 kcal/mol)

Bond dissociation enthalpy:

{"substituent": "aminomethyl", "molecule": "C=CC(O)C(=O)OCCN", "product": "C=CC(O)C(=O)O[CH]CN + [H]", "bond_dissociation_enthalpy_kcal_per_mol": 99.9}
{"substituent": "acetyl", "molecule": "C=CC(O)C(=O)OCC(C)=O", "product": "C=CC(O)C(=O)O[CH]C(C)=O + [H]", "bond_dissociation_enthalpy_kcal_per_mol": 90.9}
{"substituent": "acetamido", "molecule": "C=CC(O)C(=O)OCNC(C)=O", "product": "C=CC(O)C(=O)O[CH]NC(C)=O + [H]", "bond_dissociation_enthalpy_kcal_per_mol": 100.1}
{"substituent": "formyl", "molecule": "C=CC(O)C(=O)OCC=O", "product": "C=CC(O)C(=O)O[CH]C=O + [H]", "bond_dissociation_enthalpy_kcal_per_mol": 92.7}
{"substituent": "bromo", "molecule": "C=CC(O)C(=O)OCBr", "product": "C=CC(O)C(=O)O[CH]Br + [H]", "bond_dissociation_enthalpy_kcal_per_mol": 99.0}
{"substituent": "hydroxymethyl", "molecule": "C=CC(O)C(=O)OCCO", "product": "C=CC(O)C(=O)O[CH]CO + [H]", "bond_dissociation_enthalpy_kcal_per_mol": 99.6}
{"substituent": "ethynyl", "molecule": "C#CCOC(=O)C(O)C=C", "product": "C#C[CH]OC(=O)C(O)C=C + [H]", "bond_dissociation_enthalpy_kcal_per_mol": 88.1}
{"substituent": "mercapto", "molecule": "C=CC(O)C(=O)OCS", "product": "C=CC(O)C(=O)O[CH]S + [H]", "bond_dissociation_enthalpy_kcal_per_mol": 97.3}
{"substituent": "benzyl", "molecule": "C=CC(O)C(=O)OCCc1ccccc1", "product": "C=CC(O)C(=O)O[CH]Cc1ccccc1 + [H]", "bond_dissociation_enthalpy_kcal_per_mol": 99.1}
{"substituent": "chloro", "molecule": "C=CC(O)C(=O)OCCl", "product": "C=CC(O)C(=O)O[CH]Cl + [H]", "bond_dissociation_enthalpy_kcal_per_mol": 98.0}
{"substituent": "isopropyl", "molecule": "C=CC(O)C(=O)OCC(C)C", "product": "C=CC(O)C(=O)O[CH]C(C)C + [H]", "bond_dissociation_enthalpy_kcal_per_mol": 99.2}
{"substituent": "fluoro", "molecule": "C=CC(O)C(=O)OCF", "product": "C=CC(O)C(=O)O[CH]F + [H]", "bond_dissociation_enthalpy_kcal_per_mol": 102.0}
{"substituent": "dimethylamino", "molecule": "C=CC(O)C(=O)OCN(C)C", "product": "C=CC(O)C(=O)O[CH]N(C)C + [H]", "bond_dissociation_enthalpy_kcal_per_mol": 96.5}
{"substituent": "cyclopropyl", "molecule": "C=CC(O)C(=O)OCC1CC1", "product": "C=CC(O)C(=O)O[CH]C1CC1 + [H]", "bond_dissociation_enthalpy_kcal_per_mol": 97.7}
{"substituent": "vinyl", "molecule": "C=CCOC(=O)C(O)C=C", "product": "C=C[CH]OC(=O)C(O)C=C + [H]", "bond_dissociation_enthalpy_kcal_per_mol": 84.0}
{"substituent": "methoxy", "molecule": "C=CC(O)C(=O)OCOC", "product": "C=CC(O)C(=O)O[CH]OC + [H]", "bond_dissociation_enthalpy_kcal_per_mol": 98.6}
{"substituent": "carbamoyl", "molecule": "C=CC(O)C(=O)OCC(N)=O", "product": "C=CC(O)C(=O)O[CH]C(N)=O + [H]", "bond_dissociation_enthalpy_kcal_per_mol": 93.6}
{"substituent": "methylsulfonyl", "molecule": "C=CC(O)C(=O)OCS(C)(=O)=O", "product": "C=CC(O)C(=O)O[CH]S(C)(=O)=O + [H]", "bond_dissociation_enthalpy_kcal_per_mol": 101.4}
{"substituent": "trifluoromethyl", "molecule": "C=CC(O)C(=O)OCC(F)(F)F", "product": "C=CC(O)C(=O)O[CH]C(F)(F)F + [H]", "bond_dissociation_enthalpy_kcal_per_mol": 100.7}
{"substituent": "methyl", "molecule": "C=CC(O)C(=O)OCC", "product": "C=CC(O)C(=O)O[CH]C + [H]", "bond_dissociation_enthalpy_kcal_per_mol": 98.4}

Deprotonation enthalpy:

{"substituent": "ethyl", "molecule": "C#CCC(N)(O)CC", "product": "C#CCC(N)([O-])CC", "deprotonation_enthalpy_kcal_per_mol": 366.4}
{"substituent": "methyl", "molecule": "C#CCC(C)(N)O", "product": "C#CCC(C)(N)[O-]", "deprotonation_enthalpy_kcal_per_mol": 367.5}
{"substituent": "allyl", "molecule": "C#CCC(N)(O)CC=C", "product": "C#CCC(N)([O-])CC=C", "deprotonation_enthalpy_kcal_per_mol": 363.1}
{"substituent": "chloromethyl", "molecule": "C#CCC(N)(O)CCl", "product": "C#CCC(N)([O-])CCl", "deprotonation_enthalpy_kcal_per_mol": 356.8}
{"substituent": "H", "molecule": "C#CCC(N)O", "product": "C#CCC(N)[O-]", "deprotonation_enthalpy_kcal_per_mol": 367.2}
{"substituent": "2-oxopropyl", "molecule": "C#CCC(N)(O)CC(C)=O", "product": "C#CCC(N)([O-])CC(C)=O", "deprotonation_enthalpy_kcal_per_mol": 357.7}

{"substituent": "phenyl", "molecule": "NC(=S)Nc1ccccc1", "product": "[NH-]C(=S)Nc1ccccc1", "deprotonation_enthalpy_kcal_per_mol": 339.0}
{"substituent": "carbamoyl", "molecule": "NC(=O)NC(N)=S", "product": "[NH-]C(=S)NC(N)=O", "deprotonation_enthalpy_kcal_per_mol": 332.9}
{"substituent": "carboxy", "molecule": "NC(=S)NC(=O)O", "product": "[NH-]C(=S)NC(=O)O", "deprotonation_enthalpy_kcal_per_mol": 325.4}
{"substituent": "cyclobutyl", "molecule": "NC(=S)NC1CCC1", "product": "[NH-]C(=S)NC1CCC1", "deprotonation_enthalpy_kcal_per_mol": 345.8}
{"substituent": "4-(trifluoromethyl)phenyl", "molecule": "NC(=S)Nc1ccc(C(F)(F)F)cc1", "product": "[NH-]C(=S)Nc1ccc(C(F)(F)F)cc1", "deprotonation_enthalpy_kcal_per_mol": 331.2}
{"substituent": "4-nitrophenyl", "molecule": "NC(=S)Nc1ccc([N+](=O)[O-])cc1", "product": "[NH-]C(=S)Nc1ccc([N+](=O)[O-])cc1", "deprotonation_enthalpy_kcal_per_mol": 326.6}
{"substituent": "cyclopropyl", "molecule": "NC(=S)NC1CC1", "product": "[NH-]C(=S)NC1CC1", "deprotonation_enthalpy_kcal_per_mol": 347.8}
{"substituent": "4-methylphenyl", "molecule": "Cc1ccc(NC(N)=S)cc1", "product": "Cc1ccc(NC([NH-])=S)cc1", "deprotonation_enthalpy_kcal_per_mol": 340.1}
{"substituent": "dimethylphosphino", "molecule": "CP(C)NC(N)=S", "product": "CP(C)NC([NH-])=S", "deprotonation_enthalpy_kcal_per_mol": 345.7}
{"substituent": "2-hydroxyethyl", "molecule": "NC(=S)NCCO", "product": "[NH-]C(=S)NCCO", "deprotonation_enthalpy_kcal_per_mol": 343.7}
{"substituent": "trimethylsilyl", "molecule": "C[Si](C)(C)NC(N)=S", "product": "C[Si](C)(C)NC([NH-])=S", "deprotonation_enthalpy_kcal_per_mol": 343.3}
{"substituent": "4-methoxyphenyl", "molecule": "COc1ccc(NC(N)=S)cc1", "product": "COc1ccc(NC([NH-])=S)cc1", "deprotonation_enthalpy_kcal_per_mol": 340.9}
{"substituent": "carboxymethyl", "molecule": "NC(=S)NCC(=O)O", "product": "[NH-]C(=S)NCC(=O)O", "deprotonation_enthalpy_kcal_per_mol": 335.9}
{"substituent": "propynyl", "molecule": "CC#CNC(N)=S", "product": "CC#CNC([NH-])=S", "deprotonation_enthalpy_kcal_per_mol": 344.3}
{"substituent": "oxiranyl", "molecule": "NC(=S)NC1CO1", "product": "[NH-]C(=S)NC1CO1", "deprotonation_enthalpy_kcal_per_mol": 342.4}
{"substituent": "chloromethyl", "molecule": "NC(=S)NCCl", "product": "[NH-]C(=S)NCCl", "deprotonation_enthalpy_kcal_per_mol": 337.8}
{"substituent": "mercapto", "molecule": "NC(=S)NS", "product": "[NH-]C(=S)NS", "deprotonation_enthalpy_kcal_per_mol": 343.2}
{"substituent": "methoxy", "molecule": "CONC(N)=S", "product": "CONC([NH-])=S", "deprotonation_enthalpy_kcal_per_mol": 344.7}
{"substituent": "difluoromethyl", "molecule": "NC(=S)NC(F)F", "product": "[NH-]C(=S)NC(F)F", "deprotonation_enthalpy_kcal_per_mol": 334.3}
{"substituent": "fluoro", "molecule": "NC(=S)NF", "product": "[NH-]C(=S)NF", "deprotonation_enthalpy_kcal_per_mol": 339.1}